Calculated reaction energies (isolated molecules, 298.15 K, ±0.6 kcal/mol):

| reaction | type | heat of reaction (kcal/mol) |
| --- | --- | --- |
| COC(O)(Cl)CC=O + C#N -> COC(O)(Cl)CC(O)C#N | addition of hydrogen cyanide to the carbonyl group | -11.6 |
| COC(O)(Cl)CC=O + CN -> CN=CCC(O)(Cl)OC + O | imine formation with methylamine | -7.8 |
| CS(=O)(=O)NC[N+](=O)[O-] + ClCl -> O=[N+]([O-])CNS(=O)(=O)CCl + Cl | chlorination of a saturated carbon | -22.7 |
| CS(=O)(=O)NC[N+](=O)[O-] + 3 [H][H] -> CS(=O)(=O)NCN + 2 O | reduction of the nitro group with hydrogen | -107.3 |
| C=CCC(N)C#N + BrBr -> N#CC(N)CC(Br)CBr | addition of bromine to the C=C bond | -26.9 |
| C=CCC(N)C#N + C -> C=CC + CC(N)C#N | exchange of groups with methane | 2.9 |
| O=C(O)CC(O)S + C -> CCC(O)S + O=CO | exchange of groups with methane | 9.3 |
| O=C(O)CC(O)S -> O=C(O)CC(=O)S + [H][H] | loss of hydrogen from the alcohol | 13.5 |
| CC(C)CCC1CC1 + [H][H] -> CCCCCC(C)C | opening of the three-membered ring with hydrogen | -36.1 |
| CC(C)CCC1CC1 + C -> CC1CC1 + CCC(C)C | exchange of groups with methane | 2.9 |
| Nc1c[nH]c(CO)n1 + ClCl -> Nc1nc(CO)[nH]c1Cl + Cl | chlorination of the aromatic ring | -26.7 |
| Nc1c[nH]c(CO)n1 -> Nc1c[nH]c(C=O)n1 + [H][H] | loss of hydrogen from the alcohol | 13.2 |
| C=CC(CC#N)OC#N + BrBr -> N#CCC(OC#N)C(Br)CBr | addition of bromine to the C=C bond | -26.9 |
| C=CC(CC#N)OC#N + O -> C=CC(CC(N)=O)OC#N | addition of water to the C≡N bond | -20.3 |
| O=CCC(=O)C=CBr + [H][H] -> O=C(C=CBr)CCO | hydrogenation of the C=O bond | -20.8 |
| O=CCC(=O)C=CBr + NO -> O=C(C=CBr)CC=NO + O | oxime formation | -14.3 |